## Effects of one substituent (computed, isolated molecules, 298.15 K, ±3 kJ/mol)

### Oxime formation with NO

| substituent | molecule | product | reaction enthalpy (kJ/mol) |
| --- | --- | --- | --- |
| mercapto | CS(=O)(=O)c1cccc(C(=O)CS)c1 | CS(=O)(=O)c1cccc(C(CS)=NO)c1 + O | -47 |
| fluoro | CS(=O)(=O)c1cccc(C(=O)CF)c1 | CS(=O)(=O)c1cccc(C(CF)=NO)c1 + O | -47 |
| H | CC(=O)c1cccc(S(C)(=O)=O)c1 | CC(=NO)c1cccc(S(C)(=O)=O)c1 + O | -44 |
| cyano | CS(=O)(=O)c1cccc(C(=O)CC#N)c1 | CS(=O)(=O)c1cccc(C(CC#N)=NO)c1 + O | -43 |
| aminomethyl | CS(=O)(=O)c1cccc(C(=O)CCN)c1 | CS(=O)(=O)c1cccc(C(CCN)=NO)c1 + O | -38 |

### Proton affinity

| substituent | molecule | product | proton affinity (kJ/mol) |
| --- | --- | --- | --- |
| carbamoyl | NC(=O)c1cccnc1Cl | NC(=O)c1ccc[nH+]c1Cl | 889 |
| 4-nitrophenyl | O=[N+]([O-])c1ccc(-c2cccnc2Cl)cc1 | O=[N+]([O-])c1ccc(-c2ccc[nH+]c2Cl)cc1 | 895 |
| hydroxy | Oc1cccnc1Cl | Oc1ccc[nH+]c1Cl | 895 |
| methyl | Cc1cccnc1Cl | Cc1ccc[nH+]c1Cl | 916 |
| methylthio | CSc1cccnc1Cl | CSc1ccc[nH+]c1Cl | 924 |